Conformers of C#CS[C@]12COCC[C@H]1[C@H](C(C)=O)[C@@H](SC)C2 (computed, isolated molecules, atoms numbered as in the SMILES, hydrogens last, ±0.4 kJ/mol)

conformer: shape | relative energy (kJ/mol)
- 1: C2-S3-C4-C5 -177°; C9-C10-C11-C12 119°; C10-C14-S15-C16 -170°; S3 on C4 axial; C17 on C4 equatorial; C10 on C9 axial | 0.00
- 2: C2-S3-C4-C5 70°; C9-C10-C11-C12 49°; C10-C14-S15-C16 64°; S3 on C4 equatorial; C17 on C4 axial; C10 on C9 equatorial | 0.33
- 3: C2-S3-C4-C5 -70°; C9-C10-C11-C12 -148°; C10-C14-S15-C16 -70°; S3 on C4 equatorial; C17 on C4 axial; C10 on C9 equatorial | 1.96
- 4: C2-S3-C4-C5 71°; C9-C10-C11-C12 67°; C10-C14-S15-C16 65°; S3 on C4 equatorial; C17 on C4 axial; C10 on C9 equatorial | 2.43
- 5: C2-S3-C4-C5 -61°; C9-C10-C11-C12 -84°; C10-C14-S15-C16 50° | 8.11